Geometry, calculated (gas phase, Å, at the energy minimum)

26
C13H9ClN2O
C -0.731 0.241 0.230
C 3.578 -1.370 -1.254
C -3.747 2.521 1.875
C -0.609 -1.878 -0.934
C 1.624 -2.699 -1.691
O -0.146 2.795 1.539
C 0.628 0.408 0.126
C 2.815 -0.418 -0.633
H -2.423 -1.030 -0.223
C 2.980 -2.529 -1.792
Cl 0.912 -4.130 -2.362
H -2.569 0.907 0.857
H 3.270 0.472 -0.220
H 3.578 -3.281 -2.284
C -1.349 -0.915 -0.309
H -2.223 3.226 3.126
H -2.413 4.117 1.626
N -1.595 1.162 0.853
N -4.749 1.976 1.682
C 1.412 -0.580 -0.519
H 4.647 -1.243 -1.339
C 0.795 -1.739 -1.056
C -2.431 3.120 2.062
H 1.104 1.286 0.532
C -1.265 2.335 1.450
H -1.093 -2.754 -1.339

Structure: N#CCC(=O)Nc1ccc2c(Cl)cccc2c1

34
C10H19NO2S2
C -0.238 3.025 -2.611
O 1.080 2.587 1.087
C 0.001 -2.788 2.372
H 0.826 -3.459 2.621
H 0.194 -0.860 -1.536
H -0.783 -2.984 3.107
O -1.099 3.559 0.358
H 1.312 -2.512 0.042
H -1.285 2.941 -2.328
H 0.131 -3.182 -1.056
H -0.120 3.885 -3.264
H -0.262 0.659 2.388
N -0.620 1.192 -0.120
H 0.572 -1.126 3.592
C 0.242 -2.537 -0.183
H 0.643 1.823 -4.274
H 1.181 4.100 -1.236
C 0.038 -0.020 0.404
H -1.579 -2.826 0.900
C -0.373 -0.283 1.853
H -1.333 -1.202 -0.740
C 0.492 -1.349 2.528
S 1.840 1.873 -2.112
H -1.623 1.220 0.003
H 1.107 0.192 0.394
C 0.382 1.757 -3.222
S 0.006 2.673 0.148
H -0.550 -4.232 0.893
H -1.433 -0.556 1.897
C -0.537 -3.145 0.985
C 0.723 3.130 -1.415
C -0.251 -1.147 -0.581
H -0.190 0.854 -3.029
H 1.507 -1.261 2.133

Structure: O=S(=O)(NC1CCCCCC1)[C@@H]1CCS1

17
C4H8O4S
O -0.893 -0.551 2.630
O -1.058 1.287 -1.119
C 0.064 0.884 -1.322
H -1.800 -0.081 0.058
H 0.086 1.274 -3.405
H 1.662 1.470 -2.594
H -1.472 -1.274 2.891
O -1.605 -0.939 0.460
C -0.515 -0.791 1.309
H 1.218 0.429 1.620
C 0.351 0.416 0.968
H -0.241 1.318 1.119
S 0.364 -2.386 1.134
C 0.752 0.876 -2.649
O 0.857 0.379 -0.364
H 1.192 -2.168 2.162
H 1.038 -0.145 -2.896

Structure: CC(=O)OCC(O)(O)S